# Computed bond dissociation enthalpies of C#CCC(=O)CC=C (isolated molecules, 298.15 K, machine-learned potential, ±0.5 kcal/mol)

bond: radicals formed | bond dissociation enthalpy (kcal/mol)
C-H: [C]#CCC(=O)CC=C + hydrogen atom ([H]) | 133.6
C-C: [C]#C + [CH2]C(=O)CC=C | 118.1
C-H: [CH]=CCC(=O)CC#C + hydrogen atom ([H]) | 111.7
C-H: C#CCC(=O)C[C]=C + hydrogen atom ([H]) | 108.4
C-C: C#CCC([CH2])=O + vinyl radical ([CH]=C) | 93.8
C-H: C#C[CH]C(=O)CC=C + hydrogen atom ([H]) | 84.1
C-H: C#CCC(=O)[CH]C=C + hydrogen atom ([H]) | 80.3
C-C: C#C[CH2] + C=CC[C]=O | 71.4
C-C: C#CC[C]=O + allyl radical ([CH2]C=C) | 70.0